Bond lengths and angles (calculated, isolated molecules, atoms numbered as in the SMILES, hydrogens last)

**CCCOCC(C)(C)C**

{"bond": "C1-C2", "length_angstrom": 1.522}
{"bond": "C2-C3", "length_angstrom": 1.512}
{"bond": "C3-O4", "length_angstrom": 1.411}
{"bond": "O4-C5", "length_angstrom": 1.409}
{"bond": "C5-C6", "length_angstrom": 1.522}
{"bond": "C6-C7", "length_angstrom": 1.526}
{"bond": "C6-C8", "length_angstrom": 1.526}
{"bond": "C6-C9", "length_angstrom": 1.526}

{"angle": "C1-C2-C3", "value_degrees": 112.5}
{"angle": "C2-C3-O4", "value_degrees": 108.7}
{"angle": "C3-O4-C5", "value_degrees": 112.2}
{"angle": "O4-C5-C6", "value_degrees": 110.0}
{"angle": "C5-C6-C7", "value_degrees": 109.7}
{"angle": "C5-C6-C8", "value_degrees": 107.8}
{"angle": "C5-C6-C9", "value_degrees": 109.7}
{"angle": "C7-C6-C8", "value_degrees": 109.7}
{"angle": "C7-C6-C9", "value_degrees": 110.0}
{"angle": "C8-C6-C9", "value_degrees": 109.8}

**O=S(=O)(c1ccnc(CC[C@H]2CCCCCN2)c1)C1CCCC1**

{"bond": "O1=S2", "length_angstrom": 1.434}
{"bond": "S2=O3", "length_angstrom": 1.435}
{"bond": "S2-C4", "length_angstrom": 1.773}
{"bond": "C4:C5", "length_angstrom": 1.389}
{"bond": "C5:C6", "length_angstrom": 1.389}
{"bond": "C6:N7", "length_angstrom": 1.335}
{"bond": "N7:C8", "length_angstrom": 1.339}
{"bond": "C8-C9", "length_angstrom": 1.501}
{"bond": "C9-C10", "length_angstrom": 1.529}
{"bond": "C10-C11", "length_angstrom": 1.525}
{"bond": "C11-C12", "length_angstrom": 1.534}
{"bond": "C12-C13", "length_angstrom": 1.529}
{"bond": "C13-C14", "length_angstrom": 1.530}
{"bond": "C14-C15", "length_angstrom": 1.532}
{"bond": "C15-C16", "length_angstrom": 1.531}
{"bond": "C16-N17", "length_angstrom": 1.458}
{"bond": "C8:C18", "length_angstrom": 1.396}
{"bond": "S2-C19", "length_angstrom": 1.778}
{"bond": "C19-C20", "length_angstrom": 1.536}
{"bond": "C20-C21", "length_angstrom": 1.527}
{"bond": "C21-C22", "length_angstrom": 1.527}
{"bond": "C22-C23", "length_angstrom": 1.536}
{"bond": "C18:C4", "length_angstrom": 1.386}
{"bond": "C23-C19", "length_angstrom": 1.548}
{"bond": "N17-C11", "length_angstrom": 1.459}

{"angle": "O1-S2-O3", "value_degrees": 120.7}
{"angle": "O1-S2-C4", "value_degrees": 107.5}
{"angle": "O1-S2-C19", "value_degrees": 107.6}
{"angle": "O3-S2-C4", "value_degrees": 107.1}
{"angle": "O3-S2-C19", "value_degrees": 107.4}
{"angle": "C4-S2-C19", "value_degrees": 105.6}
{"angle": "S2-C4-C5", "value_degrees": 120.0}
{"angle": "S2-C4-C18", "value_degrees": 120.1}
{"angle": "C5-C4-C18", "value_degrees": 119.9}
{"angle": "C4-C5-C6", "value_degrees": 117.3}
{"angle": "C5-C6-N7", "value_degrees": 123.8}
{"angle": "C6-N7-C8", "value_degrees": 118.4}
{"angle": "N7-C8-C9", "value_degrees": 116.7}
{"angle": "N7-C8-C18", "value_degrees": 122.2}

**O=C1C[C@H](F)CN1S**

{"bond": "O1=C2", "length_angstrom": 1.204}
{"bond": "C2-C3", "length_angstrom": 1.519}
{"bond": "C3-C4", "length_angstrom": 1.515}
{"bond": "C4-F5", "length_angstrom": 1.389}
{"bond": "C4-C6", "length_angstrom": 1.522}
{"bond": "C6-N7", "length_angstrom": 1.457}
{"bond": "N7-S8", "length_angstrom": 1.681}
{"bond": "N7-C2", "length_angstrom": 1.384}

{"angle": "O1-C2-C3", "value_degrees": 127.4}
{"angle": "O1-C2-N7", "value_degrees": 126.0}
{"angle": "C3-C2-N7", "value_degrees": 106.6}
{"angle": "C2-C3-C4", "value_degrees": 104.9}
{"angle": "C3-C4-F5", "value_degrees": 108.9}
{"angle": "C3-C4-C6", "value_degrees": 104.4}
{"angle": "F5-C4-C6", "value_degrees": 108.6}
{"angle": "C4-C6-N7", "value_degrees": 103.0}
{"angle": "C6-N7-S8", "value_degrees": 123.1}
{"angle": "C6-N7-C2", "value_degrees": 113.4}
{"angle": "S8-N7-C2", "value_degrees": 123.2}

**C#CCC1=C[C@H]1c1cccs1**

{"bond": "C1#C2", "length_angstrom": 1.204}
{"bond": "C2-C3", "length_angstrom": 1.461}
{"bond": "C3-C4", "length_angstrom": 1.480}
{"bond": "C4=C5", "length_angstrom": 1.293}
{"bond": "C5-C6", "length_angstrom": 1.509}
{"bond": "C6-C7", "length_angstrom": 1.484}
{"bond": "C7:C8", "length_angstrom": 1.370}
{"bond": "C8:C9", "length_angstrom": 1.422}
{"bond": "C9:C10", "length_angstrom": 1.365}
{"bond": "C10:S11", "length_angstrom": 1.713}
{"bond": "C6-C4", "length_angstrom": 1.503}
{"bond": "S11:C7", "length_angstrom": 1.720}

{"angle": "C1-C2-C3", "value_degrees": 179.1}
{"angle": "C2-C3-C4", "value_degrees": 112.7}
{"angle": "C3-C4-C5", "value_degrees": 151.9}
{"angle": "C3-C4-C6", "value_degrees": 142.9}
{"angle": "C5-C4-C6", "value_degrees": 64.8}
{"angle": "C4-C5-C6", "value_degrees": 64.3}
{"angle": "C5-C6-C7", "value_degrees": 119.8}
{"angle": "C5-C6-C4", "value_degrees": 50.8}
{"angle": "C7-C6-C4", "value_degrees": 119.1}
{"angle": "C6-C7-C8", "value_degrees": 128.7}
{"angle": "C6-C7-S11", "value_degrees": 120.6}
{"angle": "C8-C7-S11", "value_degrees": 110.7}
{"angle": "C7-C8-C9", "value_degrees": 112.9}
{"angle": "C8-C9-C10", "value_degrees": 112.6}

**C=C[C@H]1CC[C@H](NC)Cc2c1ccc(OC(F)(F)F)c2C**

{"bond": "C1=C2", "length_angstrom": 1.332}
{"bond": "C2-C3", "length_angstrom": 1.505}
{"bond": "C3-C4", "length_angstrom": 1.536}
{"bond": "C4-C5", "length_angstrom": 1.526}
{"bond": "C5-C6", "length_angstrom": 1.522}
{"bond": "C6-N7", "length_angstrom": 1.460}
{"bond": "N7-C8", "length_angstrom": 1.455}
{"bond": "C6-C9", "length_angstrom": 1.536}
{"bond": "C9-C10", "length_angstrom": 1.505}
{"bond": "C10:C11", "length_angstrom": 1.404}
{"bond": "C11:C12", "length_angstrom": 1.393}
{"bond": "C12:C13", "length_angstrom": 1.386}
{"bond": "C13:C14", "length_angstrom": 1.382}
{"bond": "C14-O15", "length_angstrom": 1.407}
{"bond": "O15-C16", "length_angstrom": 1.344}
{"bond": "C16-F17", "length_angstrom": 1.335}
{"bond": "C16-F18", "length_angstrom": 1.322}
{"bond": "C16-F19", "length_angstrom": 1.335}
{"bond": "C14:C20", "length_angstrom": 1.393}
{"bond": "C20-C21", "length_angstrom": 1.504}
{"bond": "C11-C3", "length_angstrom": 1.521}
{"bond": "C20:C10", "length_angstrom": 1.406}

{"angle": "C1-C2-C3", "value_degrees": 127.1}
{"angle": "C2-C3-C4", "value_degrees": 114.0}
{"angle": "C2-C3-C11", "value_degrees": 111.2}
{"angle": "C4-C3-C11", "value_degrees": 110.8}
{"angle": "C3-C4-C5", "value_degrees": 114.3}
{"angle": "C4-C5-C6", "value_degrees": 117.2}
{"angle": "C5-C6-N7", "value_degrees": 107.9}
{"angle": "C5-C6-C9", "value_degrees": 112.0}
{"angle": "N7-C6-C9", "value_degrees": 109.2}
{"angle": "C6-N7-C8", "value_degrees": 113.8}
{"angle": "C6-C9-C10", "value_degrees": 112.6}
{"angle": "C9-C10-C11", "value_degrees": 119.7}
{"angle": "C9-C10-C20", "value_degrees": 119.8}
{"angle": "C11-C10-C20", "value_degrees": 120.4}